## Enthalpies of homolysis, computed (isolated molecules, 298.15 K, from a machine-learned potential, ±2 kJ/mol)

### O=Cc1cnc(F)cn1

bond: radicals formed | enthalpy of homolysis (kJ/mol)
C-C: formyl radical, [CH]=O + Fc1cn[c]cn1 | 396
C-F: O=Cc1cn[c]cn1 + fluorine atom, [F] | 524
C-H: O=[C]c1cnc(F)cn1 + hydrogen atom, [H] | 390
C-H: O=Cc1[c]nc(F)cn1 + hydrogen atom, [H] | 463
C-H: O=Cc1cnc(F)[c]n1 + hydrogen atom, [H] | 457

### O=[N+]([O-])c1cnc(-c2ccccc2)cn1

C-C: O=[N+]([O-])c1cn[c]cn1 + phenyl radical, [c]1ccccc1 | 487
C-H: O=[N+]([O-])c1[c]nc(-c2ccccc2)cn1 + hydrogen atom, [H] | 456
C-H: O=[N+]([O-])c1cnc(-c2[c]cccc2)cn1 + hydrogen atom, [H] | 467
C-H: O=[N+]([O-])c1cnc(-c2c[c]ccc2)cn1 + hydrogen atom, [H] | 473
C-H: O=[N+]([O-])c1cnc(-c2cc[c]cc2)cn1 + hydrogen atom, [H] | 473
C-H: O=[N+]([O-])c1cnc(-c2ccccc2)[c]n1 + hydrogen atom, [H] | 447
C-N: O=[N+][O-] + [c]1cnc(-c2ccccc2)cn1 | 273

### O=[N+]([O-])c1cnc(C(F)(F)F)cn1

C-C: O=[N+]([O-])c1cn[c]cn1 + F[C](F)F | 429
C-F: O=[N+]([O-])c1cnc([C](F)F)cn1 + fluorine atom, [F] | 483
C-H: O=[N+]([O-])c1[c]nc(C(F)(F)F)cn1 + hydrogen atom, [H] | 463
C-H: O=[N+]([O-])c1cnc(C(F)(F)F)[c]n1 + hydrogen atom, [H] | 462
C-N: O=[N+][O-] + FC(F)(F)c1cn[c]cn1 | 263

### O=[N+]([O-])c1cnc(F)cn1

C-F: O=[N+]([O-])c1cn[c]cn1 + fluorine atom, [F] | 525
C-H: O=[N+]([O-])c1[c]nc(F)cn1 + hydrogen atom, [H] | 464
C-H: O=[N+]([O-])c1cnc(F)[c]n1 + hydrogen atom, [H] | 461
C-N: O=[N+][O-] + Fc1cn[c]cn1 | 273